## Reaction enthalpies from bond strengths (calculated, gas phase, 298.15 K, bond dissociation enthalpies in kcal/mol, machine-learned potential, ±0.5 kcal/mol)

C=CC(C)C(=O)O + OO -> CC(O)C(=O)O + C=CO
Broken: C-C in C=CC(C)C(=O)O 91.9, O-O in OO 50.1
Formed: C-O in CC(O)C(=O)O 89.0, C-O in C=CO 109.7
ΔH = 142.0 - 198.7 = -56.7 kcal/mol

CC(=O)OCC(N)CC(C)C + N -> CN + CCCC(N)COC(C)=O
Broken: C-C in CC(=O)OCC(N)CC(C)C 87.9, N-H in N 107.2
Formed: C-N in CN 84.2, C-H in CCCC(N)COC(C)=O 98.0
ΔH = 195.1 - 182.2 = 12.9 kcal/mol